Calculated conformers of OB(O)c1ccc(OC(F)(F)F)[nH]1 (isolated molecules, atoms numbered as in the SMILES, hydrogens last, from a machine-learned potential, ±0.1 kcal/mol)

conformer,shape,ΔE (kcal/mol)
1,H14-O1-B2-O3 0°; O1-B2-O3-H15 180°; O1-B2-C4-C5 -180°; C6-C7-O8-C9 -80°; C7-O8-C9-F10 -176°,0.00
2,H14-O1-B2-O3 0°; O1-B2-O3-H15 0°; O1-B2-C4-C5 180°; C6-C7-O8-C9 81°; C7-O8-C9-F10 176°,2.86
3,H14-O1-B2-O3 1°; O1-B2-O3-H15 0°; O1-B2-C4-C5 0°; C6-C7-O8-C9 -10°; C7-O8-C9-F10 63°,3.51